**Geometry of CN(C)CNC(=O)CC#N, C6H11N3O, computed (isolated molecules, Å, at the energy minimum)**

Rotational constants (GHz): 1.970, 0.859, 0.683

21
CN(C)CNC(=O)CC#N
H -0.10 -1.22 -0.89
H -0.14 0.85 1.70
H -2.87 0.16 -0.69
H -1.98 -0.53 0.69
C -2.34 0.40 0.23
O 2.28 0.71 -0.14
H -3.05 0.85 0.92
H 2.67 -1.63 0.97
N 0.65 -3.67 -0.37
H 0.22 2.41 0.95
N -1.28 1.35 -0.04
H 0.36 1.67 -1.26
C 1.40 -2.81 -0.21
H -0.97 0.72 -1.98
N 0.36 -0.33 -0.78
H 3.14 -1.75 -0.72
C -0.58 1.71 1.18
H -1.28 2.19 1.87
C 2.28 -1.66 -0.05
C -0.39 0.90 -1.07
C 1.63 -0.30 -0.32